**Effects of one substituent (computed, gas phase, 298.15 K, machine-learned potential, ±0.02 eV)**

Bond dissociation enthalpy

| substituent | molecule | product | bond dissociation enthalpy (eV) |
| --- | --- | --- | --- |
| mercapto | Sc1cc(-c2ccccc2)[nH]n1 | SC1=N[N]C(c2ccccc2)=C1 + [H] | 4.082 |
| phenoxy | c1ccc(Oc2cc(-c3ccccc3)[nH]n2)cc1 | C1=C(c2ccccc2)[N]N=C1Oc1ccccc1 + [H] | 4.111 |
| vinyl | C=Cc1cc(-c2ccccc2)[nH]n1 | C=CC1=N[N]C(c2ccccc2)=C1 + [H] | 4.162 |
| ethynyl | C#Cc1cc(-c2ccccc2)[nH]n1 | C#CC1=N[N]C(c2ccccc2)=C1 + [H] | 4.243 |
| hydroxymethyl | OCc1cc(-c2ccccc2)[nH]n1 | OCC1=N[N]C(c2ccccc2)=C1 + [H] | 4.309 |
| H | c1ccc(-c2ccn[nH]2)cc1 | C1=N[N]C(c2ccccc2)=C1 + [H] | 4.359 |
| acetyl | CC(=O)c1cc(-c2ccccc2)[nH]n1 | CC(=O)C1=N[N]C(c2ccccc2)=C1 + [H] | 4.389 |
| carboxy | O=C(O)c1cc(-c2ccccc2)[nH]n1 | O=C(O)C1=N[N]C(c2ccccc2)=C1 + [H] | 4.447 |

Deprotonation enthalpy

| substituent | molecule | product | deprotonation enthalpy (eV) |
| --- | --- | --- | --- |
| nitro | CC(=O)NC(C)C[N+](=O)[O-] | CC(=O)NC(C)[CH-][N+](=O)[O-] | 14.917 |
| formyl | CC(=O)NC(C)CC=O | CC(=O)NC(C)[CH-]C=O | 15.119 |
| acetyl | CC(=O)CC(C)NC(C)=O | CC(=O)[CH-]C(C)NC(C)=O | 15.239 |
| carboxy | CC(=O)NC(C)CC(=O)O | CC(=O)NC(C)[CH-]C(=O)O | 15.414 |
| methylsulfonyl | CC(=O)NC(C)CS(C)(=O)=O | CC(=O)NC(C)[CH-]S(C)(=O)=O | 15.509 |
| methoxycarbonyl | COC(=O)CC(C)NC(C)=O | COC(=O)[CH-]C(C)NC(C)=O | 15.563 |
| carbamoyl | CC(=O)NC(C)CC(N)=O | CC(=O)NC(C)[CH-]C(N)=O | 15.673 |
| cyano | CC(=O)NC(C)CC#N | CC(=O)NC(C)[CH-]C#N | 15.781 |

Proton affinity

| substituent | molecule | product | proton affinity (eV) |
| --- | --- | --- | --- |
| 4-nitrophenyl | N=C(N)Cc1ccc([N+](=O)[O-])cc1 | NC(=[NH2+])Cc1ccc([N+](=O)[O-])cc1 | 10.004 |
| methylsulfinyl | CS(=O)CC(=N)N | CS(=O)CC(N)=[NH2+] | 10.023 |
| H | CC(=N)N | CC(N)=[NH2+] | 10.107 |
| 4-(trifluoromethyl)phenyl | N=C(N)Cc1ccc(C(F)(F)F)cc1 | NC(=[NH2+])Cc1ccc(C(F)(F)F)cc1 | 10.108 |
| oxiranyl | N=C(N)CC1CO1 | NC(=[NH2+])CC1CO1 | 10.222 |
| 2-thienyl | N=C(N)Cc1cccs1 | NC(=[NH2+])Cc1cccs1 | 10.237 |
| dimethylphosphino | CP(C)CC(=N)N | CP(C)CC(N)=[NH2+] | 10.284 |
| methoxymethyl | COCCC(=N)N | COCCC(N)=[NH2+] | 10.403 |